# Computed electron affinities of radicals (isolated molecules, 298.15 K, ±3 kJ/mol)

{"radical": "COP(=O)(OC)OCC(=O)NC[NH]", "anion": "COP(=O)(OC)OCC(=O)NC[NH-]", "electron_affinity_kj_per_mol": 168.4}
{"radical": "COP(=O)(OC)O[CH]C(=O)NCN", "anion": "COP(=O)(OC)O[CH-]C(=O)NCN", "electron_affinity_kj_per_mol": 185.6}
{"radical": "COc1ccc([CH]C(=O)NCB(O)O)cc1", "anion": "COc1ccc([CH-]C(=O)NCB(O)O)cc1", "electron_affinity_kj_per_mol": 196.7}
{"radical": "COP(=O)(OC)O[CH]C(=O)NCC(F)(F)F", "anion": "COP(=O)(OC)O[CH-]C(=O)NCC(F)(F)F", "electron_affinity_kj_per_mol": 201.3}
{"radical": "COP(=O)(OC)O[CH]C(=O)NC[N+](=O)[O-]", "anion": "COP(=O)(OC)O[CH-]C(=O)NC[N+](=O)[O-]", "electron_affinity_kj_per_mol": 217.7}
{"radical": "COc1ccc(CC(=O)[N]CB(O)O)cc1", "anion": "COc1ccc(CC(=O)[N-]CB(O)O)cc1", "electron_affinity_kj_per_mol": 290.4}
{"radical": "COP(=O)(OC)OCC(=O)[N]CN", "anion": "COP(=O)(OC)OCC(=O)[N-]CN", "electron_affinity_kj_per_mol": 325.0}
{"radical": "COc1ccc(CC(=O)NCB([O])O)cc1", "anion": "COc1ccc(CC(=O)NCB([O-])O)cc1", "electron_affinity_kj_per_mol": 346.7}
{"radical": "COP(=O)(OC)OCC(=O)[N]CC(F)(F)F", "anion": "COP(=O)(OC)OCC(=O)[N-]CC(F)(F)F", "electron_affinity_kj_per_mol": 365.7}
{"radical": "COP(=O)(OC)OCC(=O)[N]C[N+](=O)[O-]", "anion": "COP(=O)(OC)OCC(=O)[N-]C[N+](=O)[O-]", "electron_affinity_kj_per_mol": 374.9}